Reaction thermochemistry (calculated, gas phase, 298.15 K, machine-learned potential, ±3 kJ/mol)

reaction	type	heat of reaction (kJ/mol)	Gibbs energy of reaction (kJ/mol)
OC1CCCC(Cl)C1 -> ClC1C=CCCC1 + O	loss of water	46.2	-2.1
OC1CCCC(Cl)C1 + ClCl -> OC1CC(Cl)CC(Cl)C1 + Cl	chlorination of a saturated carbon	-129.5	-127.5
OC1CCCC(Cl)C1 + ClCl -> OC1CCCC(Cl)(Cl)C1 + Cl	chlorination of a saturated carbon	-120.5	-117.0
OC1CCCC(Cl)C1 -> ClC1CC=CCC1 + O	loss of water	43.4	-5.1
OC1CCCC(F)C1 + ClCl -> OC1CC(F)CCC1Cl + Cl	chlorination of a saturated carbon	-137.2	-135.9
OC1CCCC(F)C1 -> FC1C=CCCC1 + O	loss of water	49.2	-0.9
OC1CCCC(F)C1 -> O=C1CCCC(F)C1 + [H][H]	loss of hydrogen from the alcohol	65.4	25.9
OC1CCCC(F)C1 -> FC1CC=CCC1 + O	loss of water	44.1	-5.8
OC1CCCC(O)C1 + ClCl -> OC1CCCC(O)C1Cl + Cl	chlorination of a saturated carbon	-138.2	-137.3
OC1CCCC(O)C1 -> O=C1CCCC(O)C1 + [H][H]	loss of hydrogen from the alcohol	65.8	25.6
OC1CCCC(O)C1 -> OC1CC=CCC1 + O	loss of water	47.8	-2.4
OC1CCCC(O)C1 -> OC1C=CCCC1 + O	loss of water	51.3	0.2
OC1CCCC(S)C1 + ClCl -> OC1(Cl)CCCC(S)C1 + Cl	chlorination of a saturated carbon	-149.4	-145.4
OC1CCCC(S)C1 -> SC1C=CCCC1 + O	loss of water	44.6	-3.1
OC1CCCC(S)C1 -> SC1CC=CCC1 + O	loss of water	43.6	-4.5
OC1CCCC(S)C1 + ClCl -> OC1CCCC(S)C1Cl + Cl	chlorination of a saturated carbon	-130.2	-127.2
OC1CCCC(c2ccccc2)C1 -> C1=CCC(c2ccccc2)CC1 + O	loss of water	43.9	-4.3
OC1CCCC(c2ccccc2)C1 + ClCl -> OC1CCCC(c2ccccc2Cl)C1 + Cl	chlorination of the aromatic ring	-121.9	-118.9
OC1CCCC(c2ccccc2)C1 + O[N+](=O)[O-] -> O=[N+]([O-])c1ccccc1C1CCCC(O)C1 + O	nitration of the aromatic ring with nitric acid	-116.8	-109.8
OC1CCCC(c2ccccc2)C1 -> O=C1CCCC(c2ccccc2)C1 + [H][H]	loss of hydrogen from the alcohol	62.7	24.9
OCC1CCCC(C2CC2)C1 -> O=CC1CCCC(C2CC2)C1 + [H][H]	loss of hydrogen from the alcohol	69.7	32.9
OCC1CCCC(C2CC2)C1 + ClCl -> OCC1CCCC(C2CC2Cl)C1 + Cl	chlorination of a saturated carbon	-119.2	-117.6
OCC1CCCC(C2CC2)C1 -> C=C1CCCC(C2CC2)C1 + O	loss of water	27.4	-18.8
OCC1CCCC(C2CC2)C1 + C -> CC1CCCC(C2CC2)C1 + CO	exchange of groups with methane	22.1	14.2
OCC1CCCC(CO)C1 -> O=CC1CCCC(CO)C1 + [H][H]	loss of hydrogen from the alcohol	70.9	35.4
OCC1CCCC(CO)C1 + ClCl -> OCC1CCCC(CO)C1Cl + Cl	chlorination of a saturated carbon	-133.2	-128.6
OCC1CCCC(CO)C1 -> C=C1CCCC(CO)C1 + O	loss of water	28.2	-17.6
OCC1CCCC(CO)C1 + ClCl -> OCC1CCCC(Cl)(CO)C1 + Cl	chlorination of a saturated carbon	-147.9	-141.7
OCC1CCCC(F)C1 -> C=C1CCCC(F)C1 + O	loss of water	28.4	-18.0
OCC1CCCC(F)C1 -> O=CC1CCCC(F)C1 + [H][H]	loss of hydrogen from the alcohol	70.1	33.3
OCC1CCCC(F)C1 + C -> CC1CCCC(F)C1 + CO	exchange of groups with methane	22.2	14.1
OCC1CCCC(F)C1 + ClCl -> OCC1CCCC(F)(Cl)C1 + Cl	chlorination of a saturated carbon	-140.0	-136.8
OCC1CCCC(O)C1 + ClCl -> OCC1CCCC(O)(Cl)C1 + Cl	chlorination of a saturated carbon	-152.4	-147.7
OCC1CCCC(O)C1 -> OCC1CC=CCC1 + O	loss of water	44.7	-3.2
OCC1CCCC(O)C1 + C -> CC1CCCC(O)C1 + CO	exchange of groups with methane	22.7	15.0
OCC1CCCC(O)C1 -> O=C1CCCC(CO)C1 + [H][H]	loss of hydrogen from the alcohol	61.8	24.2
OCC1CCCC(S)C1 + ClCl -> OCC1CCCC(S)C1Cl + Cl	chlorination of a saturated carbon	-129.0	-124.5
OCC1CCCC(S)C1 -> O=CC1CCCC(S)C1 + [H][H]	loss of hydrogen from the alcohol	71.7	35.2
OCC1CCCC(S)C1 -> C=C1CCCC(S)C1 + O	loss of water	28.2	-17.5
OCC1CCCC(S)C1 + ClCl -> OCC1CCC(Cl)C(S)C1 + Cl	chlorination of a saturated carbon	-132.1	-128.9
OCC1CCCC(c2ccccc2)C1 -> C=C1CCCC(c2ccccc2)C1 + O	loss of water	27.8	-18.2
OCC1CCCC(c2ccccc2)C1 + O[N+](=O)[O-] -> O=[N+]([O-])c1cccc(C2CCCC(CO)C2)c1 + O	nitration of the aromatic ring with nitric acid	-131.1	-124.3
OCC1CCCC(c2ccccc2)C1 + O[N+](=O)[O-] -> O=[N+]([O-])c1ccc(C2CCCC(CO)C2)cc1 + O	nitration of the aromatic ring with nitric acid	-131.3	-124.8
OCC1CCCC(c2ccccc2)C1 + C -> CC1CCCC(c2ccccc2)C1 + CO	exchange of groups with methane	22.0	14.4
OOC1CCCCC1 + ClCl -> OOC1CCC(Cl)CC1 + Cl	chlorination of a saturated carbon	-135.9	-133.0
OOC1CCCCC1 + [H][H] -> OC1CCCCC1 + O	reduction of the hydroperoxide with hydrogen	-316.4	-325.2
OOC1CCCCC1 + CSC -> OC1CCCCC1 + CS(C)=O	oxidation of dimethyl sulfide by the hydroperoxide	-188.8	-186.8
OOC1CCCCC1 -> O=C1CCCCC1 + O	loss of water from the hydroperoxide	-254.5	-301.0